# Electron affinities of radicals, calculated (isolated molecules, 298.15 K, ±2 kJ/mol)

| radical | anion | electron affinity (kJ/mol) |
| --- | --- | --- |
| COP(=O)(OC)OCC[CH]C(=O)O | COP(=O)(OC)OCC[CH-]C(=O)O | 198.9 |
| O=C([CH]F)c1cccc(Br)c1 | O=C([CH-]F)c1cccc(Br)c1 | 219.9 |
| COP(=O)(OC)OCCCC([O])=O | COP(=O)(OC)OCCCC(=O)[O-] | 363.7 |